Reaction energies (calculated, gas phase, 298.15 K, ±0.5 kcal/mol):

reaction	type	heat of reaction (kcal/mol)	Gibbs energy of reaction (kcal/mol)
CC=NCC(=O)OC + ClCl -> COC(=O)CN=CCCl + Cl	chlorination of a saturated carbon	-26.1	-25.5
CC=NCC(=O)OC + C -> CC=NC + COC(C)=O	exchange of groups with methane	0.9	-1.6
CC=NCC(C)=O + NO -> CC=NCC(C)=NO + O	oxime formation	-11.2	-9.8
CC=NCC(C)=O + CN -> CC=NCC(C)=NC + O	imine formation with methylamine	-0.7	0.3
CC=NCC1CC1 + [H][H] -> CC=NCC(C)C	opening of the three-membered ring with hydrogen	-38.4	-30.4
CC=NCC1CC1 + [H][H] -> CCNCC1CC1	hydrogenation of the C=N bond	-19.7	-10.9
CC=NCCN + [H][H] -> CCNCCN	hydrogenation of the C=N bond	-19.2	-10.4
CC=NCCN + ClCl -> CC=NC(Cl)CN + Cl	chlorination of a saturated carbon	-33.3	-32.6
CC=NCCc1ccccc1 + ClCl -> ClCC=NCCc1ccccc1 + Cl	chlorination of a saturated carbon	-26.4	-25.8
CC=NCCc1ccccc1 + C -> C=NCCc1ccccc1 + CC	exchange of groups with methane	8.9	8.1
CC=NCN + [H][H] -> CCNCN	hydrogenation of the C=N bond	-19.3	-10.5
CC=NCN + ClCl -> CC=NC(N)Cl + Cl	chlorination of a saturated carbon	-34.1	-33.7
CC=NCNC(C)=O + [H][H] -> CCNCNC(C)=O	hydrogenation of the C=N bond	-19.9	-11.4
CC=NCNC(C)=O + ClCl -> CC(=O)NCN=CCCl + Cl	chlorination of a saturated carbon	-25.9	-25.4
CC=NCO + ClCl -> OCN=CCCl + Cl	chlorination of a saturated carbon	-26.8	-26.2
CC=NCO + C -> C=NCO + CC	exchange of groups with methane	8.8	8.3
CC=NCS(C)(=O)=O + C -> C=NCS(C)(=O)=O + CC	exchange of groups with methane	9.5	8.9
CC=NCS(C)(=O)=O + ClCl -> CC=NC(Cl)S(C)(=O)=O + Cl	chlorination of a saturated carbon	-26.1	-25.4
CC=NCSC + C -> C=NCSC + CC	exchange of groups with methane	8.8	8.3
CC=NCSC + ClCl -> CC=NC(Cl)SC + Cl	chlorination of a saturated carbon	-30.5	-29.7
CC=NC[N+](=O)[O-] + 3 [H][H] -> CC=NCN + 2 O	reduction of the nitro group with hydrogen	-107.7	-104.0
CC=NC[N+](=O)[O-] + ClCl -> O=[N+]([O-])CN=CCCl + Cl	chlorination of a saturated carbon	-24.9	-24.3
CCC=NCC#N + C -> CC#N + CCC=NC	exchange of groups with methane	-0.2	-1.4
CCC=NCC#N + ClCl -> CCC=NC(Cl)C#N + Cl	chlorination of a saturated carbon	-24.3	-23.7